Computed heats of reaction (gas phase, 298.15 K, machine-learned potential, ±4 kJ/mol)

reaction: type | heat of reaction (kJ/mol)
- O=Cc1scnc1S(=O)(=O)Nc1ccsc1 + hydroxylamine (NO) = O=S(=O)(Nc1ccsc1)c1ncsc1C=NO + water (O): oxime formation | -61.3
- O=Cc1scnc1S(=O)(=O)Nc1ccsc1 + methane (C) = formaldehyde (C=O) + Cc1scnc1S(=O)(=O)Nc1ccsc1: exchange of groups with methane | 36.5
- O=Cc1scnc1S(=O)(=O)Nc1ccsc1 + hydrogen peroxide (OO) = O=C(O)c1scnc1S(=O)(=O)Nc1ccsc1 + water (O): oxidation of the C(=O)-H group with hydrogen peroxide | -349.6
- O=Cc1scnc1S(=O)(=O)Nc1ccsc1 + nitric acid (O[N+](=O)[O-]) = O=Cc1scnc1S(=O)(=O)Nc1csc([N+](=O)[O-])c1 + water (O): nitration of the aromatic ring with nitric acid | -105.4
- O=Cc1scnc1S(=O)(=O)Nc1ccsc1 + hydrogen cyanide (C#N) = N#CC(O)c1scnc1S(=O)(=O)Nc1ccsc1: addition of hydrogen cyanide to the carbonyl group | -49.9
- O=Cc1scnc1S(=O)(=O)Nc1ccsc1 + methylamine (CN) = CN=Cc1scnc1S(=O)(=O)Nc1ccsc1 + water (O): imine formation with methylamine | -33.8
- O=Cc1scnc1S(=O)(=O)Nc1ccsc1 + nitric acid (O[N+](=O)[O-]) = O=Cc1sc([N+](=O)[O-])nc1S(=O)(=O)Nc1ccsc1 + water (O): nitration of the aromatic ring with nitric acid | -88.1
- O=Cc1scnc1S(=O)(=O)Nc1ccsc1 + chlorine (ClCl) = O=Cc1scnc1S(=O)(=O)Nc1cscc1Cl + hydrogen chloride (Cl): chlorination of the aromatic ring | -117.1